**Conformers of N#CC/C=N/C(=O)CC(F)F (calculated, gas phase, atoms numbered as in the SMILES, hydrogens last, ±0.4 kJ/mol)**

| conformer | shape | energy above the lowest (kJ/mol) |
| --- | --- | --- |
| 1 | C2-C3-C4-N5 -129°; C4-N5-C6-O7 53°; N5-C6-C8-C9 164°; C6-C8-C9-F10 173° | 0.0 |
| 2 | C2-C3-C4-N5 0°; C4-N5-C6-O7 -50°; N5-C6-C8-C9 -160°; C6-C8-C9-F10 69° | 1.0 |
| 3 | C2-C3-C4-N5 1°; C4-N5-C6-O7 -50°; N5-C6-C8-C9 -37°; C6-C8-C9-F10 -175° | 1.1 |
| 4 | C2-C3-C4-N5 134°; C4-N5-C6-O7 49°; N5-C6-C8-C9 164°; C6-C8-C9-F10 172° | 1.4 |
| 5 | C2-C3-C4-N5 127°; C4-N5-C6-O7 -46°; N5-C6-C8-C9 54°; C6-C8-C9-F10 179° | 3.9 |